Calculated positions (bohr), displacements from the relaxed shape (bohr), forces (hartree/bohr, ±0.00018) and work on the way back, half of force times distance (hartree), a distorted molecule. Atoms in the order of the SMILES, hydrogens last

N/C(O)=C/C(=O)CC1CCC1

{"atoms": ["N", "C", "O", "C", "C", "O", "C", "C", "C", "C", "C", "H", "H", "H", "H", "H", "H", "H", "H", "H", "H", "H", "H", "H"],
 "positions": [[-6.694, -3.872, -1.78], [-4.377, -3.637, -1.927], [-3.059, -6.001, -1.893], [-2.856, -1.456, -1.836], [-0.333, -1.427, -1.79], [1.07, -3.588, -1.918], [1.246, 1.008, -2.082], [2.731, 1.248, 0.615], [4.247, 3.7, 1.069], [3.366, 3.49, 3.853], [1.232, 1.783, 3.042], [-7.842, -2.393, -2.03], [-7.587, -5.575, -2.01], [-1.126, -5.436, -1.798], [-3.857, 0.239, -1.87], [2.585, 0.946, -3.616], [0.01, 2.598, -2.019], [3.986, -0.451, 0.797], [3.177, 5.219, 0.198], [6.187, 3.78, 0.671], [2.878, 5.056, 4.868], [4.801, 2.349, 4.972], [0.845, 0.053, 4.236], [-0.562, 2.731, 2.652]],
 "displacements": [[0.063, 0.039, -0.011], [-0.158, 0.091, -0.075], [-0.027, -0.112, -0.041], [0.062, -0.006, 0.052], [-0.085, 0.094, 0.127], [0.101, -0.022, -0.013], [0.015, 0.096, -0.182], [0.032, 0.064, 0.067], [0.083, 0.042, 0.03], [-0.044, 0.055, 0.003], [-0.001, 0.113, 0.015], [-0.029, -0.02, 0.051], [-0.056, 0.044, 0.032], [0.014, -0.047, 0.07], [0.07, -0.079, 0.014], [0.044, 0.083, -0.122], [0.042, 0.073, 0.125], [0.043, -0.008, 0.016], [-0.038, -0.034, 0.054], [0.023, 0.072, 0.109], [-0.047, -0.103, 0.011], [-0.033, -0.057, 0.052], [0.068, -0.003, 0.02], [-0.074, -0.012, -0.001]],
 "forces": [[-0.1359, -0.0164, -0.0069], [0.1845, -0.0656, 0.0136], [-0.0207, 0.0634, -0.0013], [-0.0646, -0.0129, 0.0005], [0.1159, -0.0601, -0.0418], [-0.0503, 0.0563, 0.0138], [-0.0005, -0.0259, 0.0762], [0.0097, -0.0185, -0.0448], [-0.0404, -0.0021, 0.0143], [0.0402, -0.0476, -0.0019], [-0.0134, -0.04, 0.0036], [-0.0002, 0.0072, 0.0027], [0.0164, 0.01, 0.0034], [-0.0128, 0.0022, -0.0052], [-0.0129, 0.0295, 0.0001], [-0.0016, -0.0021, -0.005], [-0.0084, 0.0157, -0.0126], [-0.0136, 0.0138, 0.0008], [0.0051, 0.0066, -0.0044], [0.0248, 0.0016, -0.0073], [-0.0087, 0.046, 0.0252], [-0.017, 0.0147, -0.0123], [0.0014, 0.0213, -0.0117], [0.0029, 0.0026, 0.0011]],
 "work": [[0.0046], [0.0181], [0.0032], [0.002], [0.0104], [0.0032], [0.0082], [0.0019], [0.0015], [0.0022], [0.0022], [0.0], [0.0002], [0.0003], [0.0016], [-0.0002], [0.0004], [0.0003], [0.0003], [0.0001], [0.002], [0.0005], [0.0001], [0.0001]]}

Sum of the work: 0.0633 hartree. Energy above the relaxed shape: 0.0642 hartree